Calculated electron affinities of radicals (gas phase, 298.15 K, ±0.6 kcal/mol)

radical: anion | electron affinity (kcal/mol)
- [O]CCc1cccc2ccccc12: [O-]CCc1cccc2ccccc12 | 50.2